# Calculated reaction enthalpies from bond strengths (gas phase, 298.15 K, bond dissociation enthalpies in kJ/mol, ±1.9 kJ/mol)

CN1CCN(CO)CC1 + O -> CO + OCN1CCNCC1; broken C-N in CN1CCN(CO)CC1 339.3, O-H in O 496.4; formed C-O in CO 384.1, N-H in OCN1CCNCC1 399.8; ΔH 835.7 - 783.9 = 51.8 kJ/mol

O=P(O)(O)OCO + Cl -> OCCl + O=P(O)(O)O; broken C-O in O=P(O)(O)OCO 408.8, Cl-H in Cl 431.1; formed C-Cl in OCCl 348.1, O-H in O=P(O)(O)O 479.8; ΔH 839.9 - 827.9 = 12.0 kJ/mol

CC1COOC1 + F -> FC1COOC1 + C; broken C-C in CC1COOC1 375.2, F-H in F 570.3; formed C-F in FC1COOC1 473.1, C-H in C 438.0; ΔH 945.5 - 911.1 = 34.4 kJ/mol

O=[N+]([O-])CC(CO)C(F)F + O -> OCC(O)C(F)F + C[N+](=O)[O-]; broken C-C in O=[N+]([O-])CC(CO)C(F)F 381.2, O-H in O 496.4; formed C-O in OCC(O)C(F)F 413.6, C-H in C[N+](=O)[O-] 422.7; ΔH 877.6 - 836.3 = 41.3 kJ/mol

O=[N+]([O-])CCO + OO -> O + O=[N+]([O-])CCOO; broken H-O in O=[N+]([O-])CCO 453.0, O-O in OO 209.5; formed H-O in O 496.4, O-O in O=[N+]([O-])CCOO 192.9; ΔH 662.5 - 689.3 = -26.8 kJ/mol